**Reaction enthalpies from bond strengths, computed (isolated molecules, 298.15 K, bond dissociation enthalpies in kJ/mol, ±2 kJ/mol)**

CS(=O)(=O)CN=CCC=O + F → O=CCF + C=NCS(C)(=O)=O
Broken: C-C in CS(=O)(=O)CN=CCC=O 356.3, F-H in F 570.3
Formed: C-F in O=CCF 428.0, C-H in C=NCS(C)(=O)=O 416.1
ΔH = 926.6 - 844.1 = 82.5 kJ/mol

O=CCOC(=O)NCC(=O)O + F → O=CF + COC(=O)NCC(=O)O
Broken: C-C in O=CCOC(=O)NCC(=O)O 338.7, F-H in F 570.3
Formed: C-F in O=CF 504.0, C-H in COC(=O)NCC(=O)O 415.1
ΔH = 909.0 - 919.1 = -10.1 kJ/mol

C=C=CCO + BrBr → OCC=C=CBr + Br
Broken: C-H in C=C=CCO 378.4, Br-Br in BrBr 192.5
Formed: C-Br in OCC=C=CBr 240.6, H-Br in Br 364.7
ΔH = 570.9 - 605.3 = -34.4 kJ/mol